One bond to hydrogen stretched or pressed, calculated positions (Å) and forces (eV/Å, ±0.009). Atoms in the order of the SMILES, hydrogens last

molecule,bond,relaxed length (Å),length (Å),"force on H, away from its neighbour (eV/Å)",energy above the relaxed shape (eV)
O=C(/C=C/C1CCC1)CBr,C9–H20,1.087,1.413,-4.506,1.001

# O=C(/C=C/C1CCC1)CBr

{"atoms": ["O", "C", "C", "C", "C", "C", "C", "C", "C", "Br", "H", "H", "H", "H", "H", "H", "H", "H", "H", "H", "H"],
 "positions": [[0.14, -0.254, 3.216], [0.829, -0.886, 2.441], [0.762, -0.727, 0.972], [-0.095, 0.132, 0.41], [-0.238, 0.368, -1.043], [-1.655, 0.238, -1.664], [-1.327, 1.446, -2.565], [-0.229, 1.834, -1.553], [1.841, -1.875, 2.977], [1.403, -3.664, 2.355], [1.429, -1.33, 0.367], [-0.747, 0.697, 1.072], [0.476, -0.233, -1.605], [-1.909, -0.71, -2.132], [-2.417, 0.49, -0.927], [-2.117, 2.167, -2.761], [-0.895, 1.126, -3.513], [0.713, 2.227, -1.928], [-0.618, 2.506, -0.788], [3.142, -1.601, 2.498], [1.812, -1.891, 4.059]],
 "forces": [[0.063, -0.104, 0.054], [0.23, 0.123, -0.243], [-0.022, -0.023, -0.009], [0.009, -0.024, 0.033], [-0.023, 0.018, 0.024], [0.019, -0.023, -0.023], [0.009, -0.006, -0.033], [0.021, 0.019, -0.011], [3.552, 0.574, -1.421], [0.069, 0.139, 0.027], [-0.007, 0.012, 0.015], [0.001, 0.004, -0.006], [0.006, -0.007, -0.011], [-0.004, 0.01, 0.004], [-0.016, 0.007, 0.016], [-0.002, 0.0, 0.003], [-0.005, 0.004, 0.016], [-0.013, -0.004, 0.004], [0.002, -0.009, 0.002], [-4.154, -0.749, 1.583], [0.265, 0.038, -0.026]]}